Bond strengths (calculated, isolated molecules, 298.15 K, ±2 kJ/mol)

COP(=O)(OC)OC1CCCCC1

bond: radicals formed; bond dissociation enthalpy (kJ/mol)
C-O: [CH3] (methyl radical) + COP([O])(=O)OC1CCCCC1; 372
C-O: COP([O])(=O)OC + [CH]1CCCCC1; 395
C-H: COP(=O)(OC)O[C]1CCCCC1 + [H] (hydrogen atom); 412
C-H: COP(=O)(OC)OC1C[CH]CCC1 + [H] (hydrogen atom); 412
C-H: COP(=O)(OC)OC1CC[CH]CC1 + [H] (hydrogen atom); 414
C-H: [CH2]OP(=O)(OC)OC1CCCCC1 + [H] (hydrogen atom); 415
C-H: COP(=O)(OC)OC1[CH]CCCC1 + [H] (hydrogen atom); 419
O-P: C[O] (methoxy radical) + CO[P](=O)OC1CCCCC1; 469
O-P: CO[P](=O)OC + [O]C1CCCCC1; 477

CC(C)CN=CCS(C)(=O)=O

C-S: [CH2]C=NCC(C)C + C[S](=O)=O; 256
C-S: CC(C)CN=CC[S](=O)=O + [CH3] (methyl radical); 306
C-C: C[CH]C (isopropyl radical) + [CH2]N=CCS(C)(=O)=O; 321
C-N: [CH2]C(C)C + CS(=O)(=O)CC=[N]; 328
C-H: CC(C)[CH]N=CCS(C)(=O)=O + [H] (hydrogen atom); 359
C-C: [CH3] (methyl radical) + C[CH]CN=CCS(C)(=O)=O; 373
C-H: CC(C)CN=C[CH]S(C)(=O)=O + [H] (hydrogen atom); 388
C-C: [CH]=NCC(C)C + [CH2]S(C)(=O)=O; 391
C-H: C[C](C)CN=CCS(C)(=O)=O + [H] (hydrogen atom); 407
C-H: CC(C)CN=[C]CS(C)(=O)=O + [H] (hydrogen atom); 410
C-H: [CH2]C(C)CN=CCS(C)(=O)=O + [H] (hydrogen atom); 424
C-H: [CH2]S(=O)(=O)CC=NCC(C)C + [H] (hydrogen atom); 437

CC(C)(C)COC(=O)CC1CC1

C-C: C[C](C)C (tert-butyl radical) + [CH2]OC(=O)CC1CC1; 366
C-C: [CH3] (methyl radical) + C[C](C)COC(=O)CC1CC1; 368
C-C: CC(C)(C)CO[C]=O + [CH2]C1CC1; 377
C-H: CC(C)(C)COC(=O)[CH]C1CC1 + [H] (hydrogen atom); 378
C-O: [CH2]C(C)(C)C + [O]C(=O)CC1CC1; 378
C-C: [CH2]C(=O)OCC(C)(C)C + [CH]1CC1; 396
C-H: CC(C)(C)[CH]OC(=O)CC1CC1 + [H] (hydrogen atom); 413
C-O: CC(C)(C)C[O] + O=[C]CC1CC1; 416
C-H: [CH2]C(C)(C)COC(=O)CC1CC1 + [H] (hydrogen atom); 430
C-H: CC(C)(C)COC(=O)C[C]1CC1 + [H] (hydrogen atom); 446
C-H: CC(C)(C)COC(=O)CC1[CH]C1 + [H] (hydrogen atom); 456